# Conformers (computed, isolated molecules, atoms numbered as in the SMILES, hydrogens last, ±0.1 kcal/mol)

## C[Si](C)(C)[C@]1(NC(=O)Oc2ccsc2)CCOC1

conformer	shape	ΔE (kcal/mol)
1	C1-Si2-C5-N6 -26°; Si2-C5-N6-C7 -58°; C5-N6-C7-O8 11°; N6-C7-O9-C10 -177°; C7-O9-C10-C11 50°	0.00
2	C1-Si2-C5-N6 54°; Si2-C5-N6-C7 -79°; C5-N6-C7-O8 9°; N6-C7-O9-C10 -178°; C7-O9-C10-C11 176°	0.87
3	C1-Si2-C5-N6 25°; Si2-C5-N6-C7 58°; C5-N6-C7-O8 -10°; N6-C7-O9-C10 179°; C7-O9-C10-C11 -171°	0.90
4	C1-Si2-C5-N6 -55°; Si2-C5-N6-C7 -173°; C5-N6-C7-O8 1°; N6-C7-O9-C10 -178°; C7-O9-C10-C11 176°	1.12
5	C1-Si2-C5-N6 64°; Si2-C5-N6-C7 -175°; C5-N6-C7-O8 4°; N6-C7-O9-C10 -179°; C7-O9-C10-C11 51°	1.68

## C[Si](C)(C)C1(NC(=O)c2nnccc2CO)CCNCC1

conformer	shape	ΔE (kcal/mol)
1	C1-Si2-C5-N6 -173°; Si2-C5-N6-C7 -80°; C5-N6-C7-O8 0°; N6-C7-C9-N10 -2°; C13-C14-C15-O16 1°; Si2 on C5 equatorial; N6 on C5 axial; hydrogen bond N6-H···N10 2.07 Å	0.00
2	C1-Si2-C5-N6 48°; Si2-C5-N6-C7 -83°; C5-N6-C7-O8 -1°; N6-C7-C9-N10 -8°; C13-C14-C15-O16 -113°; Si2 on C5 axial; N6 on C5 equatorial; hydrogen bond N6-H···N10 2.06 Å; hydrogen bond O16-H···O8 1.87 Å	1.34
3	C1-Si2-C5-N6 -100°; Si2-C5-N6-C7 61°; C5-N6-C7-O8 -5°; N6-C7-C9-N10 -2°; C13-C14-C15-O16 0°; Si2 on C5 axial; N6 on C5 equatorial	1.88
4	C1-Si2-C5-N6 45°; Si2-C5-N6-C7 -84°; C5-N6-C7-O8 1°; N6-C7-C9-N10 -1°; C13-C14-C15-O16 1°; Si2 on C5 axial; N6 on C5 equatorial; hydrogen bond N6-H···N10 2.08 Å	3.46
5	C1-Si2-C5-N6 149°; Si2-C5-N6-C7 55°; C5-N6-C7-O8 1°; N6-C7-C9-N10 7°; C13-C14-C15-O16 113°; hydrogen bond O16-H···O8 1.87 Å	4.07

## C[Si](C)(C)C1(NCc2ccccc2)CCCCC1

conformer	shape	ΔE (kcal/mol)
1	C1-Si2-C5-N6 -88°; Si2-C5-N6-C7 69°; C5-N6-C7-C8 175°; N6-C7-C8-C9 -119°; Si2 on C5 equatorial; N6 on C5 axial	0.00
2	C1-Si2-C5-N6 -156°; Si2-C5-N6-C7 -61°; C5-N6-C7-C8 178°; N6-C7-C8-C9 44°; Si2 on C5 equatorial; N6 on C5 axial	0.04
3	C1-Si2-C5-N6 -58°; Si2-C5-N6-C7 85°; C5-N6-C7-C8 -175°; N6-C7-C8-C9 47°; Si2 on C5 equatorial; N6 on C5 axial	0.18
4	C1-Si2-C5-N6 -154°; Si2-C5-N6-C7 -57°; C5-N6-C7-C8 -93°; N6-C7-C8-C9 -51°; Si2 on C5 equatorial; N6 on C5 axial	1.19
5	C1-Si2-C5-N6 89°; Si2-C5-N6-C7 -60°; C5-N6-C7-C8 -96°; N6-C7-C8-C9 -49°; Si2 on C5 equatorial; N6 on C5 axial	1.21

## C[Si](C)(C)[C@]1(NN)CCCC[C@@H](O)CC1

conformer	shape	ΔE (kcal/mol)
1	C1-Si2-C5-N6 -90°; Si2-C5-N6-N7 62°; C5-N6-N7-H26 -158°; C11-C12-O13-H37 66°	0.00
2	C1-Si2-C5-N6 87°; Si2-C5-N6-N7 -56°; C5-N6-N7-H26 156°; C11-C12-O13-H37 -180°	1.13
3	C1-Si2-C5-N6 -66°; Si2-C5-N6-N7 172°; C5-N6-N7-H26 -153°; C11-C12-O13-H37 168°	1.49
4	C1-Si2-C5-N6 174°; Si2-C5-N6-N7 171°; C5-N6-N7-H26 -153°; C11-C12-O13-H37 -59°	1.90
5	C1-Si2-C5-N6 65°; Si2-C5-N6-N7 178°; C5-N6-N7-H26 148°; C11-C12-O13-H37 57°	1.99